## Calculated conformers (isolated molecules, atoms numbered as in the SMILES, hydrogens last, machine-learned potential, ±0.1 kcal/mol)

### C[C@H]1CC(=O)N(CN)C1

{"conformer": "1", "shape": "C4-N6-C7-N8 80°; N6-C7-N8-H18 -61°", "relative_energy_kcal_per_mol": 0.00}
{"conformer": "2", "shape": "C4-N6-C7-N8 -81°; N6-C7-N8-H18 62°", "relative_energy_kcal_per_mol": 0.16}
{"conformer": "3", "shape": "C4-N6-C7-N8 89°; N6-C7-N8-H18 164°", "relative_energy_kcal_per_mol": 0.47}
{"conformer": "4", "shape": "C4-N6-C7-N8 -90°; N6-C7-N8-H18 -164°", "relative_energy_kcal_per_mol": 0.63}
{"conformer": "5", "shape": "C4-N6-C7-N8 -117°; N6-C7-N8-H18 76°", "relative_energy_kcal_per_mol": 0.76}

### C[C@H]1CC(=O)N(Cc2ccccc2)C1

{"conformer": "1", "shape": "C4-N6-C7-C8 92°; N6-C7-C8-C9 105°", "relative_energy_kcal_per_mol": 0.00}
{"conformer": "2", "shape": "C4-N6-C7-C8 98°; N6-C7-C8-C9 120°", "relative_energy_kcal_per_mol": 0.05}
{"conformer": "3", "shape": "C4-N6-C7-C8 105°; N6-C7-C8-C9 -65°", "relative_energy_kcal_per_mol": 0.08}
{"conformer": "4", "shape": "C4-N6-C7-C8 -99°; N6-C7-C8-C9 64°", "relative_energy_kcal_per_mol": 0.14}
{"conformer": "5", "shape": "C4-N6-C7-C8 -118°; N6-C7-C8-C9 -122°", "relative_energy_kcal_per_mol": 0.30}